## Conformers of O[C@@H](F)/C=C\S (calculated, gas phase, atoms numbered as in the SMILES, hydrogens last, ±0.004 eV)

conformer: shape, energy above the lowest (eV)
- 1: H7-O1-C2-F3 68°; O1-C2-C4-C5 172°; C4-C5-S6-H11 20°, 0.000
- 2: H7-O1-C2-F3 67°; O1-C2-C4-C5 163°; C4-C5-S6-H11 -156°, 0.009
- 3: H7-O1-C2-F3 63°; O1-C2-C4-C5 72°; C4-C5-S6-H11 -22°, 0.024
- 4: H7-O1-C2-F3 66°; O1-C2-C4-C5 127°; C4-C5-S6-H11 -180°, 0.025
- 5: H7-O1-C2-F3 -73°; O1-C2-C4-C5 176°; C4-C5-S6-H11 16°, 0.026